Conformers, calculated (gas phase, atoms numbered as in the SMILES, hydrogens last, ±0.4 kJ/mol)

CP(C)OB(O)[C@H]1C[C@H]2CNCC[C@H]2c2ccccc21:

conformer,shape,energy above the lowest (kJ/mol)
1,C1-P2-O4-B5 71°; P2-O4-B5-O6 -6°; O4-B5-O6-H27 -179°; O4-B5-C7-C8 38°; C8 on C9 equatorial; C15 on C14 axial,0.00
2,C1-P2-O4-B5 142°; P2-O4-B5-O6 -11°; O4-B5-O6-H27 1°; O4-B5-C7-C8 -138°; C8 on C9 equatorial; C15 on C14 axial,1.93
3,C1-P2-O4-B5 76°; P2-O4-B5-O6 -10°; O4-B5-O6-H27 179°; O4-B5-C7-C8 -141°; C8 on C9 equatorial; C15 on C14 axial,13.84
4,C1-P2-O4-B5 129°; P2-O4-B5-O6 1°; O4-B5-O6-H27 0°; O4-B5-C7-C8 85°,23.77

CP(C)OB(O)[C@H]1C[C@H]2CNCC[C@@H]2c2ccccc21:

conformer,shape,energy above the lowest (kJ/mol)
1,C1-P2-O4-B5 176°; P2-O4-B5-O6 -7°; O4-B5-O6-H27 177°; O4-B5-C7-C8 66°; C8 on C9 equatorial; C15 on C14 equatorial,0.00
2,C1-P2-O4-B5 -175°; P2-O4-B5-O6 9°; O4-B5-O6-H27 178°; O4-B5-C7-C8 67°; C8 on C9 equatorial; C15 on C14 equatorial,0.31
3,C1-P2-O4-B5 -108°; P2-O4-B5-O6 -174°; O4-B5-O6-H27 -179°; O4-B5-C7-C8 -73°; C8 on C9 equatorial; C15 on C14 equatorial,4.56
4,C1-P2-O4-B5 -120°; P2-O4-B5-O6 -180°; O4-B5-O6-H27 0°; O4-B5-C7-C8 78°; C8 on C9 equatorial; C15 on C14 equatorial,6.07
5,C1-P2-O4-B5 -80°; P2-O4-B5-O6 12°; O4-B5-O6-H27 -180°; O4-B5-C7-C8 -53°; C8 on C9 equatorial; C15 on C14 equatorial,8.49

CP(C)OB(O)[C@H]1CC[C@H](N)C1:

conformer,shape,energy above the lowest (kJ/mol)
1,C1-P2-O4-B5 159°; P2-O4-B5-O6 -178°; O4-B5-O6-H19 1°; O4-B5-C7-C8 159°; C9-C10-N11-H26 65°,0.00
2,C1-P2-O4-B5 -127°; P2-O4-B5-O6 1°; O4-B5-O6-H19 -1°; O4-B5-C7-C8 -51°; C9-C10-N11-H26 -57°,1.77
3,C1-P2-O4-B5 178°; P2-O4-B5-O6 -12°; O4-B5-O6-H19 179°; O4-B5-C7-C8 -92°; C9-C10-N11-H26 67°,6.62
4,C1-P2-O4-B5 76°; P2-O4-B5-O6 -11°; O4-B5-O6-H19 180°; O4-B5-C7-C8 -72°; C9-C10-N11-H26 65°,6.96
5,C1-P2-O4-B5 176°; P2-O4-B5-O6 -9°; O4-B5-O6-H19 180°; O4-B5-C7-C8 -69°; C9-C10-N11-H26 -176°,6.97

CP(C)OB(O)[C@H]1CC[C@@H](N)C1:

conformer,shape,energy above the lowest (kJ/mol)
1,C1-P2-O4-B5 -132°; P2-O4-B5-O6 3°; O4-B5-O6-H19 -1°; O4-B5-C7-C8 -50°; C9-C10-N11-H26 -53°,0.00
2,C1-P2-O4-B5 -132°; P2-O4-B5-O6 1°; O4-B5-O6-H19 0°; O4-B5-C7-C8 -49°; C9-C10-N11-H26 -62°,3.73
3,C1-P2-O4-B5 -75°; P2-O4-B5-O6 10°; O4-B5-O6-H19 -179°; O4-B5-C7-C8 -19°; C9-C10-N11-H26 56°,10.24
4,C1-P2-O4-B5 77°; P2-O4-B5-O6 -9°; O4-B5-O6-H19 179°; O4-B5-C7-C8 -72°; C9-C10-N11-H26 178°,10.31

CP(C)OB(O)[C@H]1CCNCN1:

conformer,shape,energy above the lowest (kJ/mol)
1,C1-P2-O4-B5 142°; P2-O4-B5-O6 -180°; O4-B5-O6-H19 -178°; O4-B5-C7-C8 78°; B5 on C7 equatorial; hydrogen bond O6-H···N12 2.19 Å,0.00
2,C1-P2-O4-B5 -129°; P2-O4-B5-O6 1°; O4-B5-O6-H19 0°; O4-B5-C7-C8 77°; B5 on C7 equatorial,3.64
3,C1-P2-O4-B5 -127°; P2-O4-B5-O6 0°; O4-B5-O6-H19 0°; O4-B5-C7-C8 80°; B5 on C7 equatorial,5.31
4,C1-P2-O4-B5 130°; P2-O4-B5-O6 0°; O4-B5-O6-H19 -1°; O4-B5-C7-C8 -139°; B5 on C7 axial,10.56
5,C1-P2-O4-B5 154°; P2-O4-B5-O6 -162°; O4-B5-O6-H19 -177°; O4-B5-C7-C8 -82°; B5 on C7 equatorial,17.23

CP(C)OB(O)[C@H]1CN[C@](F)(Cl)[C@@H]1C(=O)Nc1ccccc1:

conformer,shape,energy above the lowest (kJ/mol)
1,C1-P2-O4-B5 -146°; P2-O4-B5-O6 14°; O4-B5-O6-H29 -3°; O4-B5-C7-C8 -85°; C10-C13-C14-O15 -139°,0.00
2,C1-P2-O4-B5 150°; P2-O4-B5-O6 -178°; O4-B5-O6-H29 -3°; O4-B5-C7-C8 -81°; C10-C13-C14-O15 -141°,8.41
3,C1-P2-O4-B5 128°; P2-O4-B5-O6 5°; O4-B5-O6-H29 -2°; O4-B5-C7-C8 24°; C10-C13-C14-O15 -65°,14.98
4,C1-P2-O4-B5 137°; P2-O4-B5-O6 -172°; O4-B5-O6-H29 0°; O4-B5-C7-C8 56°; C10-C13-C14-O15 -67°,20.22